A distorted molecule: calculated positions (Å), relaxed positions (Å), forces (eV/Å, ±0.009) and work on the way back, half of force times distance (eV); atoms in the order of the SMILES, hydrogens last

CC(=O)CCC[S@](C)=O

atom x y z x0 y0 z0 Fx Fy Fz work
C1 -2.511 0.262 1.196 -2.470 0.211 1.187 2.460 -3.442 -0.966 0.143
C2 -1.378 0.645 0.306 -1.379 0.695 0.280 1.151 3.083 -4.563 0.136
O3 -1.459 0.854 -0.969 -1.532 0.808 -0.918 -0.365 -1.357 4.501 0.159
C4 -0.027 1.169 0.976 -0.081 1.107 0.951 -2.517 -2.916 -0.137 0.160
C5 1.120 1.087 0.006 1.139 1.051 0.038 0.499 -2.082 1.919 0.073
C6 1.955 -0.212 0.132 1.922 -0.256 0.098 -1.144 -1.321 -2.009 0.082
S7 1.102 -1.861 -0.316 1.061 -1.788 -0.332 -1.876 2.749 0.219 0.137
C8 0.565 -1.370 -2.020 0.606 -1.374 -2.017 0.347 -0.344 1.504 0.010
O9 -0.181 -1.783 0.499 -0.197 -1.830 0.464 0.951 -0.723 -0.327 0.015
H10 -3.413 0.129 0.666 -3.409 0.146 0.646 -0.958 0.090 -0.490 0.004
H11 -2.543 0.914 1.998 -2.574 0.869 2.050 -0.311 1.248 1.652 0.020
H12 -2.144 -0.778 1.565 -2.180 -0.776 1.548 -0.828 1.572 -0.267 0.019
H13 -0.273 2.142 1.331 -0.250 2.138 1.278 0.036 0.939 0.192 -0.007
H14 0.022 0.477 1.837 0.060 0.514 1.855 0.721 0.561 -0.153 0.023
H15 0.808 1.295 -0.970 0.823 1.267 -0.983 -0.444 0.176 -1.422 0.003
H16 1.834 1.783 0.302 1.839 1.838 0.321 1.200 1.668 0.281 0.052
H17 2.789 -0.228 -0.561 2.797 -0.226 -0.555 0.365 0.293 -0.008 0.002
H18 2.290 -0.468 1.102 2.276 -0.445 1.113 0.346 0.278 1.146 0.007
H19 1.456 -1.237 -2.548 1.514 -1.202 -2.592 1.520 0.188 -1.014 0.070
H20 0.114 -2.272 -2.366 0.082 -2.242 -2.408 -0.799 -0.271 -0.439 0.018
H21 -0.013 -0.450 -2.064 -0.049 -0.507 -2.023 -0.353 -0.389 0.380 0.025

Sum of the work: 1.150 eV. Energy above the relaxed shape: 1.190 eV